Bonds broken and formed, computed (gas phase, 298.15 K, bond dissociation enthalpies in kcal/mol, machine-learned potential, ±0.5 kcal/mol)

CC(=N)OCBr + hydrogen, [H][H] → CC=N + OCBr; broken C-O in CC(=N)OCBr 93.7, H-H in hydrogen, [H][H] 104.1; formed C-H in CC=N 94.9, O-H in OCBr 105.0; ΔH 197.8 - 199.9 = -2.1 kcal/mol

CC(=N)OCC(C)(C)C + hydrogen, [H][H] → COC(C)=N + isobutane, CC(C)C; broken C-C in CC(=N)OCC(C)(C)C 87.3, H-H in hydrogen, [H][H] 104.1; formed C-H in COC(C)=N 99.1, C-H in isobutane, CC(C)C 96.8; ΔH 191.4 - 195.9 = -4.5 kcal/mol

CC(=N)OCC(F)(F)F + hydrogen bromide, Br → CC(=N)OCBr + fluoroform, FC(F)F; broken C-C in CC(=N)OCC(F)(F)F 97.2, Br-H in hydrogen bromide, Br 87.2; formed C-Br in CC(=N)OCBr 67.0, C-H in fluoroform, FC(F)F 106.6; ΔH 184.4 - 173.6 = 10.8 kcal/mol